Tautomeric equilibria (calculated, gas phase, 298.15 K, ±3 kJ/mol):

tautomer A	tautomer B	ΔH (A to B) (kJ/mol)	ΔG (A to B) (kJ/mol)	B at equilibrium (%)
CC(=O)OCNc1cccc(Br)c1	C=C(O)OCNc1cccc(Br)c1	114	117	<1
CC(=O)OCNc1cccc(C(C)(C)C)c1	C=C(O)OCNc1cccc(C(C)(C)C)c1	115	117	<1
CC(=O)OCNc1cccc(C(C)=O)c1	C=C(O)c1cccc(NCOC(C)=O)c1	51	53	<1
CC(=O)OCNc1cccc(C(C)=O)c1	C=C(O)OCNc1cccc(C(=C)O)c1	166	169	<1
CC(=O)OCNc1cccc(C(C)=O)c1	C=C(O)OCNc1cccc(C(C)=O)c1	114	115	<1
CC(=O)OCNc1cccc(C(F)(F)F)c1	C=C(O)OCNc1cccc(C(F)(F)F)c1	115	118	<1
CC(=O)OCNc1cccc(C)c1	C=C(O)OCNc1cccc(C)c1	115	116	<1
CC(=O)OCNc1cccc(CN)c1	C=C(O)OCNc1cccc(CN)c1	115	116	<1